Geometry (computed, isolated molecules, Å, at the energy minimum)

22
C7H12BrNO
H 1.25 -2.25 -1.15
N 0.49 0.46 1.82
H 1.29 1.25 0.00
H 1.17 -0.03 2.38
H 0.81 0.58 -2.29
H -1.73 1.38 0.36
C -1.08 -1.29 -0.07
Br -0.48 3.51 0.19
C 0.14 -0.50 -0.52
H -2.00 -0.71 -0.15
H 2.27 -0.86 -0.78
C -0.07 0.02 -1.94
C 0.42 0.71 0.37
H -0.23 -0.81 -2.63
H -0.93 0.68 -2.00
H -0.98 -1.62 0.97
H -1.19 -2.17 -0.69
O -0.86 1.78 3.23
H 1.53 -1.80 0.52
C 1.37 -1.40 -0.48
C -0.75 1.68 0.70
C -0.45 1.38 2.18
SMILES: CC(C)(C)[C@@H]1NC(=O)[C@H]1Br

26
C9H14N2O
H 3.36 0.13 0.09
H -1.92 0.75 -2.05
C 2.29 0.62 -1.63
H -1.58 -0.98 -1.93
H -2.69 -1.15 0.34
N 0.14 -0.98 1.78
C 2.33 0.33 -0.20
C 1.50 -1.10 1.72
C -1.03 0.17 -0.17
H -0.42 -1.87 -0.07
H 0.19 1.95 -0.48
C -1.20 0.02 -1.68
C -2.37 -0.12 0.51
C 1.51 -0.89 0.20
H -1.45 2.26 0.04
H 2.01 1.22 0.35
H -3.14 0.54 0.11
H -0.48 -1.28 2.51
O 2.35 -1.28 2.55
H 1.88 -1.77 -0.32
H -0.26 0.17 -2.22
H -2.32 0.06 1.58
H -0.27 1.67 1.21
C -0.06 -0.91 0.32
C -0.60 1.59 0.17
N 2.25 0.84 -2.76
SMILES: CC(C)(C)[C@@H]1NC(=O)[C@@H]1CC#N

28
C9H15NO3
H 0.31 0.48 2.79
H 0.11 2.14 -2.34
H 1.14 -1.26 0.41
O 3.33 0.69 1.13
H 1.47 -0.04 -2.30
C 1.00 -0.29 0.88
H -1.68 -2.07 3.84
C -1.70 -0.48 -0.99
H 1.48 -0.81 2.91
C 0.21 0.73 0.02
C -0.43 0.31 -1.30
H 0.07 -0.72 -3.12
O -1.02 -1.37 3.77
H -1.48 -1.38 -0.42
C 0.52 -0.54 -2.14
C 0.61 -0.46 2.33
H 1.68 2.41 -0.44
H -2.19 -0.76 -1.92
C 2.20 0.65 0.71
N 1.47 1.49 -0.09
H -1.31 1.33 -2.99
H 0.70 -1.51 -1.69
H -1.43 2.23 -1.48
C -0.79 1.58 -2.07
H -2.40 0.13 -0.41
H -0.53 1.27 0.62
C -0.48 -1.47 2.54
O -0.84 -2.30 1.75
SMILES: CC(C)(C)[C@@H]1NC(=O)[C@H]1CC(=O)O

29
C9H17NO2
O -1.25 -0.79 -2.88
O -1.57 -3.22 -1.46
H -1.27 0.04 1.60
C 0.50 2.82 0.62
C -1.13 1.06 1.27
H 2.33 0.98 1.49
C 0.30 1.31 0.79
H -1.85 1.28 0.49
H 0.36 3.33 1.58
H -1.05 -1.60 0.51
H 0.48 -3.48 -1.32
C 0.62 0.68 -0.57
C 1.31 0.80 1.81
H -1.52 -2.52 -2.13
C -0.39 -3.22 -0.70
N -0.33 0.99 -1.65
H -1.34 1.72 2.11
H -0.23 3.24 -0.08
H 1.19 -0.28 1.98
C 0.38 -0.83 -0.93
H -0.54 1.85 -2.13
H 1.27 -1.22 -1.43
C -0.13 -1.90 0.02
H -0.51 -4.01 0.04
C -0.57 -0.29 -2.01
H 1.64 0.97 -0.83
H 0.62 -2.08 0.80
H 1.50 3.06 0.26
H 1.16 1.30 2.77
SMILES: CC(C)(C)[C@@H]1NC(=O)[C@@H]1CCO

29
C9H17NO2
N 1.28 -0.48 1.24
H -1.93 -3.00 1.30
H 1.75 -1.12 1.85
H -2.66 -0.72 1.93
H -1.52 -1.79 -1.49
O 2.38 1.60 1.34
C 0.31 -0.68 0.14
C 1.05 1.13 -1.63
H 2.67 2.65 -0.24
C -1.08 -1.16 0.54
H -2.04 -0.14 -1.12
H 1.89 0.48 -1.88
H 0.69 3.24 -1.42
H 0.71 -1.34 -0.63
H 0.24 0.92 -2.34
C 1.48 2.58 -1.79
C -1.95 -1.15 -0.72
H -1.07 -0.21 2.49
H 1.61 2.79 -2.85
O 2.72 2.87 -1.18
C 1.58 0.81 0.90
H -0.35 -2.62 1.98
H -1.91 0.72 1.25
H -2.95 -1.52 -0.49
H -0.49 -3.24 0.33
C -0.95 -2.59 1.07
H -0.31 1.45 0.02
C -1.71 -0.29 1.62
C 0.54 0.81 -0.23
SMILES: CC(C)(C)[C@@H]1NC(=O)[C@H]1CCO

26
C8H15NO2
H 1.41 1.52 -1.58
H 1.87 -0.18 -1.37
C -0.17 1.73 1.27
H -1.88 0.32 -0.17
C -0.50 -1.37 -1.84
C -0.20 0.21 1.12
O 1.42 0.44 -3.28
H -1.18 2.15 1.22
C -0.25 0.12 -1.62
H -0.89 0.74 -2.25
H 1.53 -0.29 2.30
H 0.42 2.19 0.48
O -0.31 -2.13 -2.77
H 0.26 2.01 2.23
C 1.21 -0.35 1.26
H 1.24 -1.40 0.96
H -0.69 -0.10 3.21
H -1.08 -1.47 2.19
H 1.93 0.20 0.66
H -2.11 -0.03 2.16
C -0.88 -0.12 -0.20
H -1.46 -2.32 -0.17
C -1.08 -0.38 2.23
C 1.19 0.50 -1.89
N -0.95 -1.55 -0.57
H 1.16 -0.44 -3.58
SMILES: CC(C)(C)[C@@H]1NC(=O)[C@@H]1CO